## Computed reaction enthalpies from bond strengths (gas phase, 298.15 K, bond dissociation enthalpies in kcal/mol, from a machine-learned potential, ±0.5 kcal/mol)

CCC(F)(F)F + Br -> FC(F)(F)CCBr + [H][H]
Broken: C-H in CCC(F)(F)F 102.9, Br-H in Br 87.2
Formed: C-Br in FC(F)(F)CCBr 70.0, H-H in [H][H] 104.1
ΔH = 190.1 - 174.1 = 16.0 kcal/mol

CCCC=CCCC + ClCl -> CCCl + CCCC=CCCl
Broken: C-C in CCCC=CCCC 74.1, Cl-Cl in ClCl 57.8
Formed: C-Cl in CCCl 84.7, C-Cl in CCCC=CCCl 69.9
ΔH = 131.9 - 154.6 = -22.7 kcal/mol

CC(C)CCCCl + Br -> ClCBr + CCC(C)C
Broken: C-C in CC(C)CCCCl 88.4, Br-H in Br 87.2
Formed: C-Br in ClCBr 64.6, C-H in CCC(C)C 101.2
ΔH = 175.6 - 165.8 = 9.8 kcal/mol